Computed isomers of C8H17BN2O2S (gas phase, 298.15 K, from a machine-learned potential, ±0.01 eV):

{"isomer": "CN[C@@H]1C[C@@H]2CNCCS[C@]21B(O)O", "relative_enthalpy_ev": 0.176}
{"isomer": "CN[C@@H]1C[C@H]2CNCCS[C@@]21B(O)O", "relative_enthalpy_ev": 0.278}
{"isomer": "CN[C@@H]1C[C@@H]2CNCCS[C@@]21B(O)O", "relative_enthalpy_ev": 0.249}
{"isomer": "CN[C@@H]1C[C@H]2CNCCS[C@]21B(O)O", "relative_enthalpy_ev": 0.000}